Conformers (calculated, gas phase, atoms numbered as in the SMILES, hydrogens last, machine-learned potential, ±0.4 kJ/mol)

**CO[C@@H]1CC[C@@H](CN)CC[C@H]1N**

conformer: shape | relative energy (kJ/mol)
- 1: C1-O2-C3-C4 -81°; C5-C6-C7-N8 -59°; C6-C7-N8-H24 75°; C10-C11-N12-H31 -63° | 0.0
- 2: C1-O2-C3-C4 -80°; C5-C6-C7-N8 68°; C6-C7-N8-H24 -60°; C10-C11-N12-H31 -63° | 1.3
- 3: C1-O2-C3-C4 -76°; C5-C6-C7-N8 -65°; C6-C7-N8-H24 174°; C10-C11-N12-H31 167° | 3.9
- 4: C1-O2-C3-C4 -85°; C5-C6-C7-N8 -176°; C6-C7-N8-H24 173°; C10-C11-N12-H31 -65° | 4.0
- 5: C1-O2-C3-C4 -80°; C5-C6-C7-N8 -50°; C6-C7-N8-H24 -63°; C10-C11-N12-H31 180° | 6.3

**CO[C@@H]1CC[C@H](CN)CC[C@@H]1N**

- 1: C1-O2-C3-C4 -79°; C5-C6-C7-N8 66°; C6-C7-N8-H24 69°; C10-C11-N12-H31 -179° | 0.0
- 2: C1-O2-C3-C4 -80°; C5-C6-C7-N8 176°; C6-C7-N8-H24 68°; C10-C11-N12-H31 -180° | 2.0
- 3: C1-O2-C3-C4 -84°; C5-C6-C7-N8 -57°; C6-C7-N8-H24 -61°; C10-C11-N12-H31 -61° | 2.1
- 4: C1-O2-C3-C4 -64°; C5-C6-C7-N8 65°; C6-C7-N8-H24 -172°; C10-C11-N12-H31 60° | 3.0
- 5: C1-O2-C3-C4 -150°; C5-C6-C7-N8 67°; C6-C7-N8-H24 -73°; C10-C11-N12-H31 62° | 4.7

**CO[C@@H]1CC[C@@H](CN)CO[C@@H](OC(F)(F)F)C1**

- 1: C1-O2-C3-C4 -65°; C5-C6-C7-N8 65°; C6-C7-N8-H29 -162°; O10-C11-O12-C13 -60°; C11-O12-C13-F14 -163° | 0.0
- 2: C1-O2-C3-C4 -162°; C5-C6-C7-N8 -62°; C6-C7-N8-H29 -166°; O10-C11-O12-C13 -86°; C11-O12-C13-F14 177° | 3.6
- 3: C1-O2-C3-C4 -81°; C5-C6-C7-N8 -176°; C6-C7-N8-H29 -76°; O10-C11-O12-C13 -100°; C11-O12-C13-F14 58° | 12.6
- 4: C1-O2-C3-C4 -169°; C5-C6-C7-N8 56°; C6-C7-N8-H29 63°; O10-C11-O12-C13 -75°; C11-O12-C13-F14 -167° | 14.7
- 5: C1-O2-C3-C4 -162°; C5-C6-C7-N8 -165°; C6-C7-N8-H29 76°; O10-C11-O12-C13 -91°; C11-O12-C13-F14 54° | 15.6

**CO[C@@H]1CC[C@H](CN)CO[C@H](OC(F)(F)F)C1**

- 1: C1-O2-C3-C4 -72°; C5-C6-C7-N8 -64°; C6-C7-N8-H29 75°; O10-C11-O12-C13 61°; C11-O12-C13-F14 44° | 0.0
- 2: C1-O2-C3-C4 -167°; C5-C6-C7-N8 171°; C6-C7-N8-H29 174°; O10-C11-O12-C13 59°; C11-O12-C13-F14 -78° | 1.8
- 3: C1-O2-C3-C4 -72°; C5-C6-C7-N8 169°; C6-C7-N8-H29 -55°; O10-C11-O12-C13 60°; C11-O12-C13-F14 43° | 3.1
- 4: C1-O2-C3-C4 -165°; C5-C6-C7-N8 169°; C6-C7-N8-H29 -55°; O10-C11-O12-C13 83°; C11-O12-C13-F14 -60° | 5.9
- 5: C1-O2-C3-C4 -78°; C5-C6-C7-N8 171°; C6-C7-N8-H29 171°; O10-C11-O12-C13 89°; C11-O12-C13-F14 -57° | 9.6

**CO[C@@H]1CC[C@H](CN2CCCS2)S1**

- 1: C1-O2-C3-C4 -177°; C5-C6-C7-N8 -177°; C6-C7-N8-C9 -71° | 0.0
- 2: C1-O2-C3-C4 -177°; C5-C6-C7-N8 166°; C6-C7-N8-C9 -167° | 3.2
- 3: C1-O2-C3-C4 -175°; C5-C6-C7-N8 -40°; C6-C7-N8-C9 -73° | 4.1
- 4: C1-O2-C3-C4 -84°; C5-C6-C7-N8 61°; C6-C7-N8-C9 -175° | 7.9
- 5: C1-O2-C3-C4 56°; C5-C6-C7-N8 59°; C6-C7-N8-C9 -176° | 8.1

**CO[C@@H]1CC[C@@H](CO)[C@@H]1Cl**

- 1: C1-O2-C3-C4 -83°; C5-C6-C7-O8 59°; C6-C7-O8-H22 176° | 0.0
- 2: C1-O2-C3-C4 -146°; C5-C6-C7-O8 59°; C6-C7-O8-H22 175° | 0.9
- 3: C1-O2-C3-C4 -177°; C5-C6-C7-O8 63°; C6-C7-O8-H22 -179° | 1.6
- 4: C1-O2-C3-C4 -142°; C5-C6-C7-O8 -169°; C6-C7-O8-H22 -49° | 5.1